**Proton affinities (computed, isolated molecules, 298.15 K, machine-learned potential, ±0.02 eV)**

**C=C(C)C1CN1S(C)=O**

ion formed	atom	proton affinity (eV)
C=C(C)C1CN1S(C)=[OH+]	O	9.122

**C=C(C)N1CC1F**

ion formed	atom	proton affinity (eV)
C=C(C)[NH+]1CC1F	N	9.123